Conformers, calculated (gas phase, atoms numbered as in the SMILES, hydrogens last, machine-learned potential, ±0.4 kJ/mol)

**CC(C)[C@@H]1SC[C@@H]2CCCC[C@]2(C#CCN)[C@H]1Br**

conformer: shape | energy above the lowest (kJ/mol)
1: C1-C2-C4-S5 65°; C14-C15-N16-H40 59° | 0.00
2: C1-C2-C4-S5 64°; C14-C15-N16-H40 174° | 5.06
3: C1-C2-C4-S5 175°; C14-C15-N16-H40 -55°; C2 on C4 axial; C8 on C7 equatorial; C11 on C12 axial; C13 on C12 equatorial; Br18 on C17 axial; C6 on C7 axial; C13 on C12 axial; C17 on C12 equatorial | 5.56
4: C1-C2-C4-S5 65°; C14-C15-N16-H40 174° | 8.80
5: C1-C2-C4-S5 65°; C14-C15-N16-H40 -58° | 9.26

**CC(C)[C@@H]1SC[C@H]2CCCC[C@@]2(C#CCN)[C@@H]1Br**

1: C1-C2-C4-S5 174°; C14-C15-N16-H40 -58°; C2 on C4 equatorial; C8 on C7 equatorial; C11 on C12 axial; C13 on C12 equatorial; Br18 on C17 axial; C6 on C7 axial; C13 on C12 axial; C17 on C12 equatorial | 0.00
2: C1-C2-C4-S5 174°; C14-C15-N16-H40 -57°; C2 on C4 equatorial; C8 on C7 equatorial; C11 on C12 axial; C13 on C12 equatorial; Br18 on C17 axial; C6 on C7 axial; C13 on C12 axial; C17 on C12 equatorial | 0.39
3: C1-C2-C4-S5 174°; C14-C15-N16-H40 174°; C2 on C4 equatorial; C8 on C7 equatorial; C11 on C12 axial; C13 on C12 equatorial; Br18 on C17 axial; C6 on C7 axial; C13 on C12 axial; C17 on C12 equatorial | 4.41
4: C1-C2-C4-S5 174°; C14-C15-N16-H40 61°; C2 on C4 equatorial; C8 on C7 equatorial; C11 on C12 axial; C13 on C12 equatorial; Br18 on C17 axial; C6 on C7 axial; C13 on C12 axial; C17 on C12 equatorial | 4.65
5: C1-C2-C4-S5 173°; C14-C15-N16-H40 -177°; C2 on C4 equatorial; C8 on C7 equatorial; C11 on C12 axial; C13 on C12 equatorial; Br18 on C17 axial; C6 on C7 axial; C13 on C12 axial; C17 on C12 equatorial | 5.85